## Reaction thermochemistry (calculated, isolated molecules, 298.15 K, ±5 kJ/mol)

reaction: type, ΔH (kJ/mol), ΔG (kJ/mol), log10 K
NC(=O)ONc1ncc(C(=O)c2nc(CCO)n[nH]2)o1 + C#N ⇌ N#CC(O)(c1nc(CCO)n[nH]1)c1cnc(NOC(N)=O)o1: addition of hydrogen cyanide to the carbonyl group, -3, 44, -7.7
NC(=O)ONc1ncc(C(=O)c2nc(CCO)n[nH]2)o1 + CO ⇌ COC(O)(c1nc(CCO)n[nH]1)c1cnc(NOC(N)=O)o1: addition of methanol to the carbonyl group, 3, 54, -9.4